# Geometry and vibrations, calculated (isolated molecules, Å, at the energy minimum)

## C[S@](=O)C[C@H](N=O)c1ccc(Cl)cc1, C9H10ClNO2S

Vibrational wavenumbers, cm⁻¹: 36, 38, 51, 66, 105, 124, 172, 198, 219, 233, 263, 304, 345, 354, 390, 414, 425, 472, 543, 633, 654, 659, 702, 730, 784, 800, 833, 844, 879, 913, 949, 967, 985, 991, 1036, 1074, 1108, 1121, 1123, 1166, 1201, 1211, 1226, 1275, 1311, 1332, 1334, 1363, 1442, 1445, 1456, 1475, 1532, 1587, 1622, 1646, 3042, 3053, 3073, 3122, 3149, 3159, 3177, 3191, 3214, 3216
Zero-point energy: 464 kJ/mol
Entropy at 298.15 K (vibrations below 60 cm^-1 counted as 60): 505.8 J/(mol K)
Rotational constants (GHz): 0.865, 0.297, 0.249

24
C[S@](=O)C[C@H](N=O)c1ccc(Cl)cc1
C 0.5379 -3.5588 -0.8316
S -0.3271 -2.0757 -0.3103
O -1.6456 -2.0815 -0.9939
C 0.7084 -0.9221 -1.2460
C -0.0199 0.4064 -1.3142
N 0.6836 1.4230 -2.1731
O 1.7813 1.0859 -2.5391
C -0.2442 1.0504 0.0299
C 0.8286 1.5908 0.7384
C 0.6348 2.1666 1.9869
C -0.6452 2.1935 2.5256
Cl -0.8964 2.9129 4.0785
C -1.7259 1.6564 1.8400
C -1.5193 1.0885 0.5887
H 0.4683 -3.6384 -1.9145
H 1.5752 -3.5045 -0.5047
H 0.0409 -4.4017 -0.3587
H 1.6684 -0.8344 -0.7364
H 0.8606 -1.3308 -2.2454
H -0.9867 0.2690 -1.8022
H 1.8245 1.5728 0.3142
H 1.4599 2.5935 2.5370
H -2.7113 1.6844 2.2804
H -2.3507 0.6538 0.0504

## C[S@](=O)C[C@H](N=O)c1ccco1, C7H9NO3S

Vibrational wavenumbers, cm⁻¹: 39, 44, 60, 66, 125, 158, 206, 215, 241, 260, 347, 372, 393, 468, 608, 643, 665, 697, 702, 755, 795, 821, 850, 887, 898, 900, 944, 950, 986, 1032, 1075, 1098, 1113, 1171, 1183, 1202, 1242, 1279, 1287, 1334, 1351, 1423, 1446, 1456, 1475, 1544, 1595, 1647, 3043, 3062, 3078, 3132, 3149, 3159, 3263, 3273, 3294
Zero-point energy: 410 kJ/mol
Entropy at 298.15 K (vibrations below 60 cm^-1 counted as 60): 466.9 J/(mol K)
Rotational constants (GHz): 1.102, 0.627, 0.487

21
C[S@](=O)C[C@H](N=O)c1ccco1
C -1.1116 1.2649 -2.9026
S -0.9854 0.0478 -1.5897
O -2.3714 -0.3160 -1.2040
C -0.4106 1.2063 -0.3255
C -0.4843 0.5070 1.0163
N -0.1793 1.4266 2.1851
O 0.1675 2.5307 1.8598
C 0.4211 -0.6599 1.1390
C 0.2283 -1.9564 1.4851
C 1.5126 -2.5839 1.4148
C 2.3815 -1.6173 1.0338
O 1.7375 -0.4324 0.8601
H -0.1277 1.6878 -3.0995
H -1.4774 0.7442 -3.7835
H -1.8195 2.0334 -2.5982
H -1.0674 2.0758 -0.3425
H 0.6090 1.5069 -0.5649
H -1.5010 0.1584 1.2087
H -0.7143 -2.4052 1.7431
H 1.7532 -3.6120 1.6162
H 3.4392 -1.6068 0.8484

## CS[C@H](C)N=O, C3H7NOS

Vibrational wavenumbers, cm⁻¹: 96, 117, 172, 199, 217, 314, 348, 371, 547, 724, 749, 854, 977, 984, 1022, 1098, 1144, 1245, 1319, 1364, 1414, 1474, 1488, 1496, 1501, 1562, 3049, 3052, 3064, 3134, 3141, 3145, 3152
Zero-point energy: 266 kJ/mol
Entropy at 298.15 K (vibrations below 60 cm^-1 counted as 60): 359.4 J/(mol K)
Rotational constants (GHz): 3.494, 2.752, 1.691

13
CS[C@H](C)N=O
C 0.8676 1.6610 1.0702
S 0.1652 1.2178 -0.5266
C -0.1315 -0.5363 -0.2545
C -0.5272 -1.2013 -1.5535
N -1.2913 -0.5700 0.6795
O -0.9677 -0.7850 1.8256
H 1.0957 2.7227 1.0192
H 0.1567 1.4852 1.8744
H 1.7823 1.1031 1.2550
H 0.7304 -0.9961 0.2319
H 0.2852 -1.1298 -2.2729
H -1.4109 -0.7195 -1.9677
H -0.7544 -2.2517 -1.3805

## CS[C@H](CC(C)=O)N=O, C5H9NO2S

Vibrational wavenumbers, cm⁻¹: 44, 62, 90, 115, 118, 145, 177, 236, 268, 319, 346, 383, 466, 544, 636, 736, 779, 796, 861, 934, 973, 984, 992, 1065, 1118, 1174, 1213, 1242, 1311, 1363, 1385, 1406, 1448, 1473, 1474, 1486, 1487, 1572, 1779, 3042, 3046, 3050, 3086, 3096, 3115, 3144, 3153, 3166
Zero-point energy: 364 kJ/mol
Entropy at 298.15 K (vibrations below 60 cm^-1 counted as 60): 439.4 J/(mol K)
Rotational constants (GHz): 2.608, 0.801, 0.669

18
CS[C@H](CC(C)=O)N=O
C -0.9732 2.0306 -2.5173
S -1.3050 0.4196 -1.7876
C -0.1233 0.4454 -0.4300
C -0.0890 -0.9173 0.2214
C 0.9445 -0.9933 1.3291
C 0.9092 -2.2288 2.1862
O 1.7451 -0.1030 1.5031
N -0.6945 1.4210 0.5471
O -0.2235 2.5275 0.4377
H 0.0515 2.0869 -2.8750
H -1.6581 2.1299 -3.3556
H -1.1617 2.8286 -1.8029
H 0.8554 0.7930 -0.7592
H 0.1444 -1.6847 -0.5205
H -1.0733 -1.1625 0.6274
H 0.0068 -2.2090 2.7988
H 1.7831 -2.2588 2.8290
H 0.8615 -3.1251 1.5683